Reaction thermochemistry (computed, gas phase, 298.15 K, ±3 kJ/mol)

reaction	type	heat of reaction (kJ/mol)
COC(CC(F)(F)F)OC + ClCl -> COC(Cl)(CC(F)(F)F)OC + Cl	chlorination of a saturated carbon	-134
COC(CC(F)(F)F)OC + C -> CCC(OC)OC + FC(F)F	exchange of groups with methane	32